Computed conformers of NS(=O)(=O)[C@@H]1CCC[C@@H]([N+](=O)[O-])[C@@H](NO)CC1 (gas phase, atoms numbered as in the SMILES, hydrogens last, from a machine-learned potential, ±0.1 kcal/mol)

| conformer | shape | energy above the lowest (kcal/mol) |
| --- | --- | --- |
| 1 | H18-N1-S2-O3 -2°; N1-S2-C5-C6 -171°; C8-C9-N10-O11 -132°; C9-C13-N14-O15 -65°; C13-N14-O15-H30 111° | 0.00 |
| 2 | H18-N1-S2-O3 4°; N1-S2-C5-C6 69°; C8-C9-N10-O11 48°; C9-C13-N14-O15 -66°; C13-N14-O15-H30 111° | 0.19 |
| 3 | H18-N1-S2-O3 -131°; N1-S2-C5-C6 64°; C8-C9-N10-O11 66°; C9-C13-N14-O15 -165°; C13-N14-O15-H30 -132°; hydrogen bond N14-H···O11 2.21 Å | 0.38 |
| 4 | H18-N1-S2-O3 2°; N1-S2-C5-C6 -59°; C8-C9-N10-O11 64°; C9-C13-N14-O15 -165°; C13-N14-O15-H30 -129°; hydrogen bond N14-H···O11 2.20 Å | 0.50 |
| 5 | H18-N1-S2-O3 132°; N1-S2-C5-C6 -175°; C8-C9-N10-O11 -1°; C9-C13-N14-O15 -178°; C13-N14-O15-H30 124°; hydrogen bond N14-H···O12 2.23 Å | 0.89 |